# Conformers (computed, gas phase, atoms numbered as in the SMILES, hydrogens last, from a machine-learned potential, ±0.1 kcal/mol)

## CC[C@@H]1CCC[C@@H](C=O)C1

| conformer | shape | energy above the lowest (kcal/mol) |
| --- | --- | --- |
| 1 | C1-C2-C3-C4 -174°; C6-C7-C8-O9 135°; C2 on C3 equatorial; C8 on C7 axial | 0.00 |
| 2 | C1-C2-C3-C4 62°; C6-C7-C8-O9 -8°; C2 on C3 equatorial; C8 on C7 axial | 0.88 |
| 3 | C1-C2-C3-C4 -174°; C6-C7-C8-O9 1°; C2 on C3 axial; C8 on C7 equatorial | 1.16 |
| 4 | C1-C2-C3-C4 -63°; C6-C7-C8-O9 -1°; C2 on C3 axial; C8 on C7 equatorial | 1.20 |
| 5 | C1-C2-C3-C4 -174°; C6-C7-C8-O9 125°; C2 on C3 axial; C8 on C7 equatorial | 1.26 |

## COC(CC(C)(C)C)(OC)C(C)=O

| conformer | shape | energy above the lowest (kcal/mol) |
| --- | --- | --- |
| 1 | C1-O2-C3-C4 -67°; O2-C3-C4-C5 -54°; C3-C4-C5-C6 -173°; O2-C3-O9-C10 63°; O2-C3-C11-C12 -5° | 0.00 |
| 2 | C1-O2-C3-C4 -58°; O2-C3-C4-C5 -165°; C3-C4-C5-C6 -49°; O2-C3-O9-C10 54°; O2-C3-C11-C12 43° | 0.04 |
| 3 | C1-O2-C3-C4 -173°; O2-C3-C4-C5 -178°; C3-C4-C5-C6 -58°; O2-C3-O9-C10 53°; O2-C3-C11-C12 117° | 0.08 |
| 4 | C1-O2-C3-C4 47°; O2-C3-C4-C5 168°; C3-C4-C5-C6 166°; O2-C3-O9-C10 -50°; O2-C3-C11-C12 -87° | 1.07 |

## N#C[C@@](O)(CCCl)C1CC1

| conformer | shape | energy above the lowest (kcal/mol) |
| --- | --- | --- |
| 1 | C2-C3-O4-H11 -73°; C2-C3-C5-C6 -62°; C3-C5-C6-Cl7 179°; C2-C3-C8-C9 38° | 0.00 |
| 2 | C2-C3-O4-H11 73°; C2-C3-C5-C6 -47°; C3-C5-C6-Cl7 -64°; C2-C3-C8-C9 159° | 0.44 |
| 3 | C2-C3-O4-H11 74°; C2-C3-C5-C6 -48°; C3-C5-C6-Cl7 -66°; C2-C3-C8-C9 38° | 0.58 |
| 4 | C2-C3-O4-H11 -52°; C2-C3-C5-C6 -59°; C3-C5-C6-Cl7 180°; C2-C3-C8-C9 159° | 1.48 |
| 5 | C2-C3-O4-H11 -67°; C2-C3-C5-C6 -71°; C3-C5-C6-Cl7 75°; C2-C3-C8-C9 36° | 2.03 |

## COc1ccc2ccc(C(N)=O)cc2n1

| conformer | shape | energy above the lowest (kcal/mol) |
| --- | --- | --- |
| 1 | C1-O2-C3-C4 -179°; C8-C9-C10-N11 -161°; C9-C10-N11-H23 172° | 0.00 |
| 2 | C1-O2-C3-C4 180°; C8-C9-C10-N11 21°; C9-C10-N11-H23 22° | 0.78 |
| 3 | C1-O2-C3-C4 1°; C8-C9-C10-N11 162°; C9-C10-N11-H23 -173° | 5.64 |

## C(=C(/CCCc1cn[nH]n1)c1nn[nH]n1)/C1CCCC1

| conformer | shape | energy above the lowest (kcal/mol) |
| --- | --- | --- |
| 1 | C1-C2-C3-C4 -118°; C2-C3-C4-C5 71°; C3-C4-C5-C6 -64°; C4-C5-C6-C7 132°; C1-C2-C11-N12 18° | 0.00 |
| 2 | C1-C2-C3-C4 102°; C2-C3-C4-C5 -64°; C3-C4-C5-C6 179°; C4-C5-C6-C7 -85°; C1-C2-C11-N12 -4° | 0.39 |
| 3 | C1-C2-C3-C4 77°; C2-C3-C4-C5 62°; C3-C4-C5-C6 -179°; C4-C5-C6-C7 88°; C1-C2-C11-N12 0° | 0.90 |
| 4 | C1-C2-C3-C4 92°; C2-C3-C4-C5 178°; C3-C4-C5-C6 180°; C4-C5-C6-C7 -98°; C1-C2-C11-N12 2° | 1.00 |
| 5 | C1-C2-C3-C4 -103°; C2-C3-C4-C5 66°; C3-C4-C5-C6 -180°; C4-C5-C6-C7 -91°; C1-C2-C11-N12 -173° | 1.17 |

## COC(=O)[C@@H]1CC[C@@H](CO)C1=O

| conformer | shape | energy above the lowest (kcal/mol) |
| --- | --- | --- |
| 1 | C1-O2-C3-O4 3°; O2-C3-C5-C6 -148°; C7-C8-C9-O10 -176°; C8-C9-O10-H24 -55°; hydrogen bond O10-H···O12 2.11 Å | 0.00 |
| 2 | C1-O2-C3-O4 -2°; O2-C3-C5-C6 63°; C7-C8-C9-O10 -176°; C8-C9-O10-H24 -56°; hydrogen bond O10-H···O12 2.12 Å | 0.78 |
| 3 | C1-O2-C3-O4 3°; O2-C3-C5-C6 -149°; C7-C8-C9-O10 54°; C8-C9-O10-H24 161° | 1.32 |
| 4 | C1-O2-C3-O4 0°; O2-C3-C5-C6 -99°; C7-C8-C9-O10 -179°; C8-C9-O10-H24 -47°; hydrogen bond O10-H···O12 2.06 Å | 1.90 |
| 5 | C1-O2-C3-O4 -2°; O2-C3-C5-C6 56°; C7-C8-C9-O10 54°; C8-C9-O10-H24 156° | 2.20 |